## Calculated vibrations (isolated molecules, harmonic)

### CNc1cc([C@@H](C)N2CC[C@@H](C(C)(C)C)C[C@@H]2O)cnn1, C16H28N4O

Vibrational wavenumbers, cm⁻¹: 17, 25, 36, 45, 70, 103, 129, 141, 154, 166, 183, 206, 223, 227, 236, 244, 254, 262, 269, 273, 294, 315, 319, 336, 368, 372, 386, 396, 436, 446, 467, 474, 495, 520, 560, 594, 622, 643, 669, 701, 762, 769, 785, 804, 843, 882, 898, 915, 920, 942, 946, 950, 957, 968, 977, 1000, 1023, 1030, 1041, 1048, 1075, 1087, 1090, 1108, 1124, 1135, 1147, 1156, 1166, 1170, 1182, 1202, 1212, 1228, 1243, 1251, 1268, 1286, 1292, 1306, 1315, 1347, 1350, 1365, 1376, 1397, 1397, 1401, 1403, 1408, 1413, 1414, 1424, 1430, 1436, 1442, 1476, 1476, 1488, 1488, 1491, 1492, 1495, 1498, 1510, 1514, 1516, 1517, 1520, 1527, 1551, 1596, 1654, 2945, 2966, 3010, 3025, 3027, 3032, 3036, 3037, 3042, 3050, 3076, 3091, 3096, 3099, 3103, 3108, 3113, 3113, 3114, 3116, 3120, 3122, 3138, 3152, 3168, 3178, 3648, 3844
Zero-point energy: 272.4 kcal/mol
Entropy at 298.15 K (vibrations below 60 cm^-1 counted as 60): 638.1 J/(mol K)
Rotational constants (GHz): 0.576, 0.147, 0.135

### CNc1cc([C@@H](C)N2CC[C@@H](C(C)(C)C)C[C@H]2O)cnn1, C16H28N4O

Vibrational wavenumbers, cm⁻¹: 20, 22, 31, 46, 77, 104, 137, 145, 156, 164, 196, 213, 215, 232, 242, 250, 261, 270, 279, 288, 300, 318, 340, 351, 373, 388, 398, 411, 436, 449, 462, 475, 497, 516, 538, 563, 583, 621, 646, 689, 756, 764, 782, 789, 850, 886, 893, 916, 919, 946, 950, 957, 958, 971, 993, 1011, 1018, 1033, 1050, 1059, 1086, 1091, 1098, 1105, 1127, 1140, 1146, 1155, 1168, 1175, 1180, 1206, 1210, 1234, 1256, 1262, 1267, 1286, 1303, 1313, 1328, 1339, 1347, 1366, 1384, 1390, 1393, 1401, 1402, 1403, 1405, 1406, 1428, 1430, 1432, 1437, 1472, 1478, 1488, 1488, 1492, 1493, 1497, 1503, 1509, 1514, 1515, 1517, 1518, 1527, 1550, 1596, 1661, 2937, 2963, 2974, 3025, 3025, 3028, 3032, 3034, 3043, 3045, 3073, 3078, 3096, 3097, 3100, 3102, 3106, 3114, 3115, 3116, 3117, 3118, 3125, 3154, 3185, 3198, 3640, 3798
Zero-point energy: 272.4 kcal/mol
Entropy at 298.15 K (vibrations below 60 cm^-1 counted as 60): 634.2 J/(mol K)
Rotational constants (GHz): 0.630, 0.136, 0.127

### CNc1cc([C@@H](C)N2CC[C@H](C(C)(C)C)C[C@@H]2O)cnn1, C16H28N4O

Vibrational wavenumbers, cm⁻¹: 20, 25, 38, 48, 76, 110, 142, 151, 156, 172, 191, 213, 223, 232, 235, 246, 260, 266, 269, 271, 299, 316, 328, 342, 368, 379, 387, 396, 441, 450, 470, 478, 503, 520, 538, 564, 591, 614, 644, 708, 750, 767, 780, 791, 848, 887, 902, 912, 920, 946, 950, 957, 964, 971, 992, 1017, 1020, 1034, 1047, 1054, 1087, 1092, 1094, 1115, 1130, 1141, 1154, 1158, 1165, 1174, 1183, 1204, 1214, 1236, 1255, 1264, 1267, 1286, 1306, 1312, 1338, 1340, 1348, 1359, 1369, 1390, 1393, 1402, 1402, 1405, 1411, 1421, 1424, 1430, 1437, 1443, 1478, 1479, 1488, 1488, 1492, 1493, 1497, 1500, 1507, 1514, 1517, 1518, 1520, 1527, 1551, 1594, 1653, 2944, 2967, 2978, 3025, 3026, 3028, 3034, 3034, 3044, 3050, 3096, 3097, 3097, 3100, 3102, 3102, 3106, 3113, 3114, 3116, 3117, 3128, 3135, 3149, 3166, 3192, 3647, 3799
Zero-point energy: 272.6 kcal/mol
Entropy at 298.15 K (vibrations below 60 cm^-1 counted as 60): 634.1 J/(mol K)
Rotational constants (GHz): 0.504, 0.158, 0.147